Tautomers, calculated (gas phase, 298.15 K, machine-learned potential, ±3 kJ/mol):

tautomer A: tautomer B, ΔH (A to B) (kJ/mol), ΔG (A to B) (kJ/mol), B at equilibrium (%)
C#CCOc1cccc(NC(=C)O)c1: C#CCOc1cccc(NC(C)=O)c1, -102.5, -105.1, >99
C#CCOc1cccc(N=C(C)O)c1: C#CCOc1cccc(NC(C)=O)c1, -41.3, -44.0, >99